# Effects of one substituent, calculated (gas phase, 298.15 K, from a machine-learned potential, ±0.6 kcal/mol)

## Addition of hydrogen cyanide to the carbonyl group with C#N

substituent	molecule	product	reaction enthalpy (kcal/mol)
4-methoxyphenyl	COc1ccc(CC(C)CC=O)cc1	COc1ccc(CC(C)CC(O)C#N)cc1	-12.8
methylthio	CSCC(C)CC=O	CSCC(C)CC(O)C#N	-14.3
nitro	CC(CC=O)C[N+](=O)[O-]	CC(CC(O)C#N)C[N+](=O)[O-]	-12.6
mercapto	CC(CS)CC=O	CC(CS)CC(O)C#N	-12.2
formyl	CC(CC=O)CC=O	CC(CC=O)CC(O)C#N	-14.2

## Bond dissociation enthalpy

substituent	molecule	product	bond dissociation enthalpy (kcal/mol)
tert-butyl	CC(C)(C)CCCC(C)(C)C	[CH2]C(C)(C)C + [CH2]CC(C)(C)C	88.1
hydroxy	CC(C)(C)CCCO	[CH2]CC(C)(C)C + [CH2]O	85.5
acetyl	CC(=O)CCCC(C)(C)C	[CH2]C(C)=O + [CH2]CC(C)(C)C	83.4
H	CCCC(C)(C)C	[CH3] + [CH2]CC(C)(C)C	88.7
amino	CC(C)(C)CCCN	[CH2]CC(C)(C)C + [CH2]N	81.2